## Reaction enthalpies from bond strengths, computed (gas phase, 298.15 K, bond dissociation enthalpies in kcal/mol, ±0.5 kcal/mol)

CSc1c[nH]c(C(C)(C)C)n1 + ammonia, N -> CC(C)(C)N + CSc1c[nH]cn1: ΔH 11.4 kcal/mol
  broken: C-C in CSc1c[nH]c(C(C)(C)C)n1 106.4, N-H in ammonia, N 107.2
  formed: C-N in CC(C)(C)N 85.8, C-H in CSc1c[nH]cn1 116.4